**Calculated bond strengths of C[Si](C)(C)CC#CO (isolated molecules, 298.15 K, ±0.5 kcal/mol)**

| bond | radicals formed | bond dissociation enthalpy (kcal/mol) |
| --- | --- | --- |
| C-Si | [CH3] (methyl radical) + C[Si](C)CC#CO | 93.0 |
| C-Si | C[Si](C)C + [CH2]C#CO | 81.4 |
| C-C | [CH2][Si](C)(C)C + [C]#CO | 117.5 |
| C-O | [C]#CC[Si](C)(C)C + [OH] (hydroxyl radical) | 117.5 |
| C-H | [CH2][Si](C)(C)CC#CO + [H] (hydrogen atom) | 101.2 |
| C-H | C[Si](C)(C)[CH]C#CO + [H] (hydrogen atom) | 87.7 |
| O-H | C[Si](C)(C)CC#C[O] + [H] (hydrogen atom) | 68.1 |